Conformers, computed (gas phase, atoms numbered as in the SMILES, hydrogens last, machine-learned potential, ±0.1 kcal/mol)

OCc1ccc2cnnnc2c1:

conformer: shape | relative energy (kcal/mol)
- 1: H13-O1-C2-C3 -64°; O1-C2-C3-C4 -50° | 0.00
- 2: H13-O1-C2-C3 180°; O1-C2-C3-C4 -179° | 0.62
- 3: H13-O1-C2-C3 176°; O1-C2-C3-C4 -29° | 0.67

OCc1cccc([C@H](O)[C@]23CCCC[C@H]2SCS3)c1:

- 1: H20-O1-C2-C3 -172°; O1-C2-C3-C4 -130°; C6-C7-C8-O9 -147°; C7-C8-O9-H27 178°; C7-C8-C10-C11 64°; C8 on C10 equatorial; S18 on C10 axial; S16 on C15 equatorial | 0.00
- 2: H20-O1-C2-C3 -57°; O1-C2-C3-C4 -44°; C6-C7-C8-O9 -150°; C7-C8-O9-H27 -173°; C7-C8-C10-C11 59° | 2.23
- 3: H20-O1-C2-C3 -56°; O1-C2-C3-C4 128°; C6-C7-C8-O9 35°; C7-C8-O9-H27 44°; C7-C8-C10-C11 -64°; C8 on C10 axial; S18 on C10 equatorial; S16 on C15 axial | 2.64
- 4: H20-O1-C2-C3 172°; O1-C2-C3-C4 153°; C6-C7-C8-O9 -148°; C7-C8-O9-H27 54°; C7-C8-C10-C11 69°; C8 on C10 equatorial; S18 on C10 axial; S16 on C15 equatorial | 2.79
- 5: H20-O1-C2-C3 175°; O1-C2-C3-C4 149°; C6-C7-C8-O9 29°; C7-C8-O9-H27 49°; C7-C8-C10-C11 -165°; C8 on C10 equatorial; S18 on C10 axial; S16 on C15 equatorial | 4.10

OCc1cccc([C@H](O)[C@]23CCCC[C@@H]2SCS3)c1:

- 1: H20-O1-C2-C3 55°; O1-C2-C3-C4 51°; C6-C7-C8-O9 -138°; C7-C8-O9-H27 -174°; C7-C8-C10-C11 -55°; C8 on C10 axial; S18 on C10 equatorial; S16 on C15 equatorial | 0.00
- 2: H20-O1-C2-C3 -51°; O1-C2-C3-C4 -80°; C6-C7-C8-O9 -138°; C7-C8-O9-H27 -174°; C7-C8-C10-C11 -55°; C8 on C10 axial; S18 on C10 equatorial; S16 on C15 equatorial | 0.06
- 3: H20-O1-C2-C3 50°; O1-C2-C3-C4 60°; C6-C7-C8-O9 41°; C7-C8-O9-H27 -175°; C7-C8-C10-C11 -55°; C8 on C10 axial; S18 on C10 equatorial; S16 on C15 equatorial | 0.48
- 4: H20-O1-C2-C3 172°; O1-C2-C3-C4 152°; C6-C7-C8-O9 43°; C7-C8-O9-H27 -176°; C7-C8-C10-C11 -54°; C8 on C10 axial; S18 on C10 equatorial; S16 on C15 equatorial | 0.83
- 5: H20-O1-C2-C3 169°; O1-C2-C3-C4 138°; C6-C7-C8-O9 30°; C7-C8-O9-H27 179°; C7-C8-C10-C11 61°; C8 on C10 axial; S18 on C10 equatorial; S16 on C15 equatorial | 2.56

OCc1cccc([C@H](O)[C@@]23CCCC[C@H]2SCS3)c1:

- 1: H20-O1-C2-C3 56°; O1-C2-C3-C4 -103°; C6-C7-C8-O9 -128°; C7-C8-O9-H27 -73°; C7-C8-C10-C11 -170°; C8 on C10 axial; S18 on C10 equatorial; S16 on C15 equatorial | 0.00
- 2: H20-O1-C2-C3 -47°; O1-C2-C3-C4 149°; C6-C7-C8-O9 35°; C7-C8-O9-H27 40°; C7-C8-C10-C11 167°; C8 on C10 axial; S18 on C10 equatorial; S16 on C15 equatorial | 0.38
- 3: H20-O1-C2-C3 55°; O1-C2-C3-C4 -126°; C6-C7-C8-O9 -141°; C7-C8-O9-H27 55°; C7-C8-C10-C11 57°; C8 on C10 axial; S18 on C10 equatorial; S16 on C15 equatorial | 1.03
- 4: H20-O1-C2-C3 171°; O1-C2-C3-C4 150°; C6-C7-C8-O9 -142°; C7-C8-O9-H27 49°; C7-C8-C10-C11 55°; C8 on C10 axial; S18 on C10 equatorial; S16 on C15 equatorial | 1.96
- 5: H20-O1-C2-C3 -174°; O1-C2-C3-C4 26°; C6-C7-C8-O9 -134°; C7-C8-O9-H27 37°; C7-C8-C10-C11 171°; C8 on C10 axial; S18 on C10 equatorial; S16 on C15 equatorial | 2.19

OCc1cccc([C@H](O)[C@@]23CCCC[C@@H]2SCS3)c1:

- 1: H20-O1-C2-C3 55°; O1-C2-C3-C4 -127°; C6-C7-C8-O9 -147°; C7-C8-O9-H27 52°; C7-C8-C10-C11 55°; C8 on C10 equatorial; S18 on C10 axial; S16 on C15 equatorial | 0.00
- 2: H20-O1-C2-C3 -54°; O1-C2-C3-C4 -50°; C6-C7-C8-O9 -148°; C7-C8-O9-H27 54°; C7-C8-C10-C11 55°; C8 on C10 equatorial; S18 on C10 axial; S16 on C15 equatorial | 0.08
- 3: H20-O1-C2-C3 56°; O1-C2-C3-C4 53°; C6-C7-C8-O9 -139°; C7-C8-O9-H27 48°; C7-C8-C10-C11 -174°; C8 on C10 axial; S18 on C10 equatorial; S16 on C15 axial | 2.48
- 4: H20-O1-C2-C3 -55°; O1-C2-C3-C4 125°; C6-C7-C8-O9 34°; C7-C8-O9-H27 177°; C7-C8-C10-C11 -61°; C8 on C10 axial; S18 on C10 equatorial; S16 on C15 axial | 2.71
- 5: H20-O1-C2-C3 180°; O1-C2-C3-C4 -177°; C6-C7-C8-O9 -140°; C7-C8-O9-H27 47°; C7-C8-C10-C11 57°; C8 on C10 axial; S18 on C10 equatorial; S16 on C15 axial | 3.91

OCc1cccc(C[C@H](O)C(F)F)c1:

- 1: H15-O1-C2-C3 54°; O1-C2-C3-C4 -125°; C6-C7-C8-C9 -76°; C7-C8-C9-O10 67°; C8-C9-O10-H24 -180° | 0.00
- 2: H15-O1-C2-C3 -54°; O1-C2-C3-C4 -47°; C6-C7-C8-C9 -96°; C7-C8-C9-O10 -68°; C8-C9-O10-H24 176° | 0.27
- 3: H15-O1-C2-C3 178°; O1-C2-C3-C4 -79°; C6-C7-C8-C9 105°; C7-C8-C9-O10 68°; C8-C9-O10-H24 -178° | 1.27
- 4: H15-O1-C2-C3 176°; O1-C2-C3-C4 172°; C6-C7-C8-C9 78°; C7-C8-C9-O10 -176°; C8-C9-O10-H24 -173° | 1.45
- 5: H15-O1-C2-C3 -179°; O1-C2-C3-C4 78°; C6-C7-C8-C9 -98°; C7-C8-C9-O10 -177°; C8-C9-O10-H24 -173° | 1.71